# Isomers, calculated (gas phase, 298.15 K)

## C16H18N2O3S2 (±0.04 eV)

isomer	enthalpy above the lowest of these (eV)
O=C(Nc1nccs1)c1ccc(S(=O)(=O)C2CCCCC2)cc1	0.000
NS(=O)(=O)[C@H]1CCSC[C@H]1CC(=O)c1ccc2cnccc2c1	0.114

## C10H9F3OS (±0.03 eV)

isomer	enthalpy above the lowest of these (eV)
O[C@H]1CSc2c(CC(F)(F)F)cccc21	0.000
COC(=S)Cc1ccc(C(F)(F)F)cc1	0.690
FC(F)(F)CC(=S)OCc1ccccc1	0.725
C=C[C@H](S/C=C/c1ccco1)C(F)(F)F	2.148
C=C[C@H](S/C=C/C(F)(F)F)c1ccco1	2.285

## C14H19N9 (±0.014 eV)

isomer	enthalpy above the lowest of these (eV)
C(=N/[C@H]1[C@H]2CC[C@H]2CCC[C@H]1/N=N/c1c[nH]nn1)/c1nnc[nH]1	0.000
C(=N/[C@H]1[C@@H]2CC[C@H]2CCC[C@H]1/N=N/c1c[nH]nn1)/c1nnc[nH]1	0.201
C(=N/[C@H]1[C@H]2CC[C@H]2CCC[C@H]1/N=N\c1c[nH]nn1)/c1nnc[nH]1	0.393
C(=N/[C@H]1[C@@H]2CC[C@H]2CCC[C@H]1/N=N\c1c[nH]nn1)/c1nnc[nH]1	0.661

## C10H19NO (±0.02 eV)

isomer	enthalpy above the lowest of these (eV)
CC(C)[C@H]1CCCCN(C=O)C1	0.000
CCO[C@H]1CC[C@@H]2CCN[C@@H]2C1	0.645
CC(C)(C)[C@]12CCN[C@H]1COC2	0.741
C1CO[C@H]2CCCNCC[C@@H]2C1	0.922
C1CC[C@H]2OCCCC[C@@H]2NC1	0.926
C1CC[C@H]2COCCC[C@H]2NC1	0.998

## C10H14ClFN2O2S2 (±0.012 eV)

isomer	enthalpy above the lowest of these (eV)
C[C@]1(N)CCS[C@](O)(F)[C@@H]1Sc1oncc1CCl	0.000
C[C@]1(N)CCS[C@](O)(F)[C@H]1Sc1oncc1CCl	0.033
C[C@]1(N)CCS[C@@](O)(F)[C@H]1Sc1oncc1CCl	0.064
C[C@]1(N)CCS[C@@](O)(F)[C@@H]1Sc1oncc1CCl	0.067

## C7H11NO3 (±0.009 eV)

isomer	enthalpy above the lowest of these (eV)
NC[C@H]1C(=O)OC[C@@H]1[C@@H]1CO1	0.000
NC[C@H]1C(=O)OC[C@@H]1[C@H]1CO1	0.001
NC[C@H]1C(=O)OC[C@H]1[C@@H]1CO1	0.041
NC[C@H]1C(=O)OC[C@H]1[C@H]1CO1	0.060

## C7H15O2P (±0.009 eV)

isomer	enthalpy above the lowest of these (eV)
COCC/C(O)=C/P(C)C	0.000
COCC/C(O)=C\P(C)C	0.010

## C5H7BS (±0.014 eV)

isomer	enthalpy above the lowest of these (eV)
CBc1cccs1	0.000
BCc1cccs1	0.876